Geometry (calculated, gas phase, Å, at the energy minimum)

C#Cc1nc(C)c(C(F)F)c2ccc(/C=N\O)cc12, C14H10F2N2O

29
C#Cc1nc(C)c(C(F)F)c2ccc(/C=N\O)cc12
C 1.4261 3.7730 0.2300
C 0.7193 2.8059 0.3706
C -0.0972 1.6344 0.5183
N -1.2081 1.7718 1.2129
C -2.0139 0.6908 1.3821
C -3.2528 0.9638 2.1928
C -1.7105 -0.5475 0.8533
C -2.6378 -1.6994 1.0807
F -1.9946 -2.7272 1.7054
F -3.0963 -2.1961 -0.1041
C -0.5187 -0.7186 0.0981
C -0.1187 -1.9468 -0.4888
C 1.0492 -2.0184 -1.1957
C 1.8976 -0.8915 -1.3750
C 3.1155 -1.1315 -2.1537
N 4.0835 -0.3689 -2.5076
O 3.9434 0.9453 -2.0638
C 1.5211 0.3117 -0.8131
C 0.3187 0.4055 -0.0770
H 2.0369 4.6341 0.1159
H -3.2597 0.3894 3.1191
H -3.2694 2.0195 2.4429
H -4.1602 0.7236 1.6396
H -3.5025 -1.4419 1.6839
H -0.7343 -2.8246 -0.3771
H 1.3424 -2.9626 -1.6359
H 3.2548 -2.1437 -2.5145
H 4.7349 1.3592 -2.4148
H 2.1313 1.1906 -0.9245

Rotational constants (GHz): 0.581, 0.270, 0.191

C[P@](CC(F)(F)F)[C@H]1CNC[C@H]1N(C=O)C(=O)C/C=N/O, C11H17F3N3O3P

38
C[P@](CC(F)(F)F)[C@H]1CNC[C@H]1N(C=O)C(=O)C/C=N/O
C -0.4655 -2.2788 1.7102
P -0.0574 -1.7829 -0.0093
C 0.9297 -3.2203 -0.6446
C 1.9045 -3.9404 0.2463
F 1.2881 -4.6339 1.2122
F 2.6355 -4.8215 -0.4537
F 2.7737 -3.1158 0.8501
C 1.2777 -0.5511 0.3367
C 2.3006 -0.2994 -0.7843
N 2.8716 1.0183 -0.4961
C 1.7767 1.8331 0.0302
C 0.7481 0.8669 0.6781
N -0.6449 1.1493 0.2885
C -1.5747 1.3379 1.3089
O -1.3091 1.2286 2.4820
C -1.0117 1.1571 -1.0560
O -0.1913 0.9519 -1.9216
C -2.4581 1.4503 -1.4259
C -2.7673 2.9106 -1.3318
N -3.6743 3.2958 -0.5260
O -3.8273 4.6819 -0.5742
H -0.9777 -1.4402 2.1831
H 0.4119 -2.5308 2.3032
H -1.1447 -3.1301 1.6987
H 0.2230 -3.9711 -0.9988
H 1.4789 -2.8672 -1.5177
H 1.8327 -0.8905 1.2136
H 3.0893 -1.0487 -0.7992
H 1.8136 -0.2719 -1.7568
H 3.5731 0.9092 0.2247
H 2.1580 2.5486 0.7558
H 1.3088 2.3859 -0.7800
H 0.7342 0.9902 1.7559
H -2.5726 1.6066 0.9610
H -3.1656 0.8836 -0.8255
H -2.5430 1.1242 -2.4606
H -2.2188 3.6235 -1.9421
H -4.5258 4.8411 0.0649

Rotational constants (GHz): 0.581, 0.141, 0.134